## Calculated acidities (isolated molecules, 298.15 K, machine-learned potential, ±0.5 kcal/mol)

### C=CC=CC(=O)C(C)=O

ion formed: atom | deprotonation enthalpy (kcal/mol)
C=CC=CC(=O)C([CH2-])=O: C | 354.6

### NCC1CCCC(c2ccccc2)C1

[NH-]CC1CCCC(c2ccccc2)C1: N | 392.8